A relaxed molecule: calculated positions (Å); atoms in the order of the SMILES, hydrogens last

CC(C)NC(=S)NC(=O)O:

20
CC(C)NC(=S)NC(=O)O
C -1.047 -2.129 -0.072
C -1.203 -0.687 -0.530
C -2.434 -0.028 0.067
N -0.035 0.101 -0.152
C 1.086 0.141 -0.864
S 1.374 -0.641 -2.298
N 2.111 0.934 -0.335
C 2.102 1.657 0.818
O 1.190 1.743 1.611
O 3.280 2.285 0.975
H -1.895 -2.723 -0.408
H -0.138 -2.560 -0.486
H -1.001 -2.178 1.017
H -1.253 -0.662 -1.618
H -2.549 0.992 -0.295
H -3.325 -0.593 -0.204
H -2.370 -0.006 1.155
H -0.045 0.625 0.715
H 2.944 0.953 -0.899
H 3.212 2.777 1.801

Angles: C1–C2–C3 112°, C1–C2–N4 111°, C3–C2–N4 108°, C2–N4–C5 124°, N4–C5–S6 127°, N4–C5–N7 116°, S6–C5–N7 118°, C5–N7–C8 128°, N7–C8–O9 127°, N7–C8–O10 110°, O9–C8–O10 123°